Computed proton affinities of COCC(=O)C=CCC(=O)OC (gas phase, 298.15 K, from a machine-learned potential, ±2 kJ/mol):

| ion formed | atom | proton affinity (kJ/mol) |
| --- | --- | --- |
| COCC(=[OH+])C=CCC(=O)OC | O | 894.0 |
| COC(=O)CC=CC(=O)C[OH+]C | O | 871.1 |
| COCC(=O)C=CCC(=[OH+])OC | O | 855.9 |